## Calculated torsional energies (isolated molecules, the rest relaxed at each angle, atoms numbered as in the SMILES, hydrogens last, machine-learned potential, ±0.4 kJ/mol)

### CSC1C=CNC=C1

| C1-S2-C3-C4 angle (degrees) | relative energy (kJ/mol) |
| --- | --- |
| 0 | 23.7 |
| 30 | 11.9 |
| 60 | 0.0 |
| 90 | 9.6 |
| 120 | 16.5 |
| 150 | 13.4 |
| 180 | 12.9 |
| 210 | 13.4 |
| 240 | 16.5 |
| 270 | 9.6 |
| 300 | 0.0 |
| 330 | 11.9 |

### O=C1OC[C@@H](c2ccc([N+](=O)[O-])cc2)[C@@H]1Cl

| C8-C9-N10-O11 angle (degrees) | relative energy (kJ/mol) |
| --- | --- |
| 0 | 0.0 |
| 30 | 3.8 |
| 60 | 15.0 |
| 90 | 22.7 |
| 120 | 15.0 |
| 150 | 3.7 |
| 180 | 0.0 |
| 210 | 3.8 |
| 240 | 15.0 |
| 270 | 22.7 |
| 300 | 15.0 |
| 330 | 3.7 |